Relaxed molecules, calculated positions (Å). Atoms in the order of the SMILES, hydrogens last

OB(O)/C=C/C=C\c1ccc(C(F)(F)F)cc1:

atom x y z
O1 2.296 -5.105 0.305
B2 1.922 -3.796 0.184
O3 2.611 -2.869 -0.551
C4 0.637 -3.340 0.924
C5 0.189 -2.070 0.879
C6 -0.997 -1.618 1.581
C7 -1.567 -0.399 1.506
C8 -1.175 0.716 0.633
C9 -0.748 0.531 -0.686
C10 -0.393 1.614 -1.475
C11 -0.468 2.903 -0.959
C12 -0.135 4.077 -1.829
F13 0.790 3.774 -2.747
F14 -1.212 4.521 -2.496
F15 0.332 5.110 -1.119
C16 -0.914 3.111 0.342
C17 -1.271 2.023 1.125
H18 3.093 -5.350 -0.167
H19 3.403 -3.192 -0.978
H20 0.068 -4.064 1.498
H21 0.755 -1.339 0.314
H22 -1.439 -2.334 2.266
H23 -2.397 -0.194 2.171
H24 -0.719 -0.465 -1.103
H25 -0.065 1.460 -2.493
H26 -0.978 4.113 0.738
H27 -1.617 2.184 2.137

CC(=O)O[C@H](O)/C=C/c1ccc(N)cc1:

atom x y z
C1 5.240 -0.772 -0.609
C2 4.098 -0.395 -1.501
O3 4.135 -0.394 -2.712
O4 3.015 -0.036 -0.799
C5 1.861 0.313 -1.612
O6 2.118 1.462 -2.344
C7 0.736 0.562 -0.677
C8 -0.331 -0.240 -0.627
C9 -1.501 -0.097 0.240
C10 -1.634 0.926 1.186
C11 -2.762 1.026 1.981
C12 -3.807 0.103 1.858
N13 -4.916 0.176 2.700
C14 -3.684 -0.924 0.923
C15 -2.548 -1.016 0.132
H16 5.589 0.118 -0.088
H17 4.909 -1.486 0.141
H18 6.045 -1.186 -1.206
H19 1.670 -0.543 -2.261
H20 2.775 1.218 -3.006
H21 0.838 1.438 -0.049
H22 -0.357 -1.094 -1.297
H23 -0.846 1.657 1.307
H24 -2.839 1.822 2.710
H25 -5.744 -0.263 2.335
H26 -5.112 1.097 3.050
H27 -4.476 -1.652 0.819
H28 -2.471 -1.818 -0.590

N[C@H](CCC(=O)O)OC(F)(F)F:

atom x y z
N1 -2.403 -0.269 -0.634
C2 -1.177 0.031 0.004
C3 -0.039 0.077 -0.988
C4 1.279 0.474 -0.350
C5 2.389 0.548 -1.358
O6 2.295 0.288 -2.528
O7 3.546 0.943 -0.791
O8 -0.782 -0.987 1.003
C9 -1.160 -0.738 2.253
F10 -0.857 -1.775 3.014
F11 -2.481 -0.509 2.365
F12 -0.555 0.345 2.769
H13 -3.172 -0.320 0.018
H14 -2.350 -1.133 -1.155
H15 -1.272 0.975 0.541
H16 -0.308 0.781 -1.772
H17 0.056 -0.903 -1.458
H18 1.209 1.447 0.141
H19 1.576 -0.234 0.424
H20 4.204 0.959 -1.497

CCCC(=O)OO:

atom x y z
C1 1.282 -0.500 -1.236
C2 0.437 0.757 -1.084
C3 -0.872 0.490 -0.349
C4 -0.625 0.099 1.078
O5 0.170 0.598 1.837
O6 -1.431 -0.912 1.452
O7 -1.211 -1.245 2.834
H8 2.206 -0.287 -1.771
H9 1.551 -0.911 -0.263
H10 0.742 -1.269 -1.789
H11 0.994 1.518 -0.539
H12 0.200 1.171 -2.064
H13 -1.453 -0.292 -0.836
H14 -1.488 1.390 -0.320
H15 -0.501 -0.604 3.050

FC(F)(F)/C=N/CS:

atom x y z
F1 -0.926 2.707 -0.925
C2 0.110 1.858 -0.915
F3 1.055 2.365 -0.146
F4 0.576 1.790 -2.168
C5 -0.356 0.495 -0.472
N6 0.153 -0.055 0.542
C7 -0.345 -1.373 0.885
S8 0.914 -2.635 0.594
H9 -1.138 0.058 -1.097
H10 -1.207 -1.676 0.283
H11 -0.625 -1.371 1.935
H12 1.789 -2.161 1.487

C=C[C@H](S/C=C/C(C)C)c1ccc(F)cc1:

atom x y z
C1 -3.320 3.341 -1.188
C2 -2.383 2.430 -1.439
C3 -1.596 1.737 -0.369
S4 0.115 2.412 -0.453
C5 0.896 1.356 0.716
C6 1.849 0.489 0.374
C7 2.552 -0.419 1.336
C8 4.059 -0.176 1.305
C9 2.231 -1.874 0.993
C10 -1.601 0.238 -0.520
C11 -2.129 -0.562 0.489
C12 -2.133 -1.951 0.380
C13 -1.594 -2.520 -0.757
F14 -1.584 -3.858 -0.874
C15 -1.057 -1.757 -1.781
C16 -1.061 -0.375 -1.652
H17 -3.867 3.819 -1.989
H18 -3.563 3.631 -0.174
H19 -2.148 2.156 -2.462
H20 -2.008 2.001 0.606
H21 0.578 1.449 1.750
H22 2.134 0.408 -0.672
H23 2.180 -0.205 2.341
H24 4.456 -0.374 0.308
H25 4.571 -0.836 2.006
H26 4.297 0.854 1.565
H27 1.158 -2.059 1.028
H28 2.581 -2.112 -0.013
H29 2.726 -2.551 1.690
H30 -2.543 -0.100 1.375
H31 -2.539 -2.582 1.156
H32 -0.640 -2.244 -2.650
H33 -0.617 0.233 -2.427

C=CCCOC(=N)Cc1ccncc1:

atom x y z
C1 -0.736 -2.241 -0.136
C2 -0.212 -2.025 -1.341
C3 -0.751 -1.037 -2.327
C4 0.264 0.038 -2.683
O5 0.737 0.727 -1.517
C6 -0.085 1.640 -0.978
N7 -1.179 1.973 -1.528
C8 0.487 2.140 0.327
C9 0.490 1.041 1.356
C10 -0.633 0.786 2.136
C11 -0.610 -0.275 3.031
N12 0.440 -1.084 3.198
C13 1.515 -0.830 2.447
C14 1.588 0.205 1.524
H15 -1.613 -1.699 0.195
H16 -0.305 -2.952 0.553
H17 0.676 -2.576 -1.640
H18 -1.653 -0.567 -1.938
H19 -1.018 -1.541 -3.260
H20 -0.163 0.759 -3.378
H21 1.161 -0.403 -3.112
H22 -1.644 2.684 -0.976
H23 1.506 2.484 0.149
H24 -0.109 2.983 0.673
H25 -1.519 1.402 2.049
H26 -1.477 -0.488 3.645
H27 2.359 -1.491 2.590
H28 2.484 0.347 0.936

C=C[C@H]1C[C@H]1COC:

atom x y z
C1 -2.458 0.000 0.730
C2 -1.478 0.901 0.672
C3 -0.212 0.848 1.437
C4 0.308 -0.427 2.033
C5 1.017 0.186 0.858
C6 0.938 -0.497 -0.466
O7 1.060 0.471 -1.489
C8 0.999 -0.124 -2.762
H9 -2.399 -0.862 1.380
H10 -3.351 0.109 0.130
H11 -1.586 1.754 0.011
H12 0.001 1.749 1.998
H13 0.783 -0.382 3.001
H14 -0.253 -1.331 1.846
H15 1.957 0.685 1.054
H16 -0.018 -1.026 -0.563
H17 1.742 -1.239 -0.561
H18 1.812 -0.843 -2.904
H19 1.093 0.670 -3.498
H20 0.045 -0.641 -2.911